# Computed conformers (gas phase, atoms numbered as in the SMILES, hydrogens last, ±0.4 kJ/mol)

## N#CCC(=O)O/N=C\c1ccc(N)cc1

| conformer | shape | energy above the lowest (kJ/mol) |
| --- | --- | --- |
| 1 | C2-C3-C4-O5 -173°; C3-C4-O6-N7 178°; C4-O6-N7-C8 -179°; N7-C8-C9-C10 -8°; C11-C12-N13-H21 158° | 0.0 |
| 2 | C2-C3-C4-O5 -171°; C3-C4-O6-N7 176°; C4-O6-N7-C8 172°; N7-C8-C9-C10 4°; C11-C12-N13-H21 -23° | 0.0 |
| 3 | C2-C3-C4-O5 0°; C3-C4-O6-N7 -1°; C4-O6-N7-C8 178°; N7-C8-C9-C10 -179°; C11-C12-N13-H21 23° | 1.0 |
| 4 | C2-C3-C4-O5 -114°; C3-C4-O6-N7 5°; C4-O6-N7-C8 -171°; N7-C8-C9-C10 -3°; C11-C12-N13-H21 159° | 1.8 |

## N#CCC(=O)O/N=C/c1ccc([N+](=O)[O-])cc1

| conformer | shape | energy above the lowest (kJ/mol) |
| --- | --- | --- |
| 1 | C2-C3-C4-O5 -162°; C3-C4-O6-N7 177°; C4-O6-N7-C8 177°; N7-C8-C9-C10 -179°; C11-C12-N13-O14 -179° | 0.0 |
| 2 | C2-C3-C4-O5 120°; C3-C4-O6-N7 0°; C4-O6-N7-C8 175°; N7-C8-C9-C10 -165°; C11-C12-N13-O14 -1° | 0.2 |
| 3 | C2-C3-C4-O5 0°; C3-C4-O6-N7 180°; C4-O6-N7-C8 180°; N7-C8-C9-C10 -180°; C11-C12-N13-O14 -180° | 2.8 |
| 4 | C2-C3-C4-O5 0°; C3-C4-O6-N7 0°; C4-O6-N7-C8 -179°; N7-C8-C9-C10 0°; C11-C12-N13-O14 -1° | 4.1 |

## N#CC/C=N/OC(=O)CC(=O)O

| conformer | shape | energy above the lowest (kJ/mol) |
| --- | --- | --- |
| 1 | C2-C3-C4-N5 14°; C4-N5-O6-C7 173°; N5-O6-C7-O8 -176°; O6-C7-C9-C10 -59°; C7-C9-C10-O11 -31° | 0.0 |
| 2 | C2-C3-C4-N5 -125°; C4-N5-O6-C7 175°; N5-O6-C7-O8 179°; O6-C7-C9-C10 -68°; C7-C9-C10-O11 -11° | 2.3 |
| 3 | C2-C3-C4-N5 -127°; C4-N5-O6-C7 163°; N5-O6-C7-O8 -1°; O6-C7-C9-C10 77°; C7-C9-C10-O11 0° | 3.7 |
| 4 | C2-C3-C4-N5 -126°; C4-N5-O6-C7 178°; N5-O6-C7-O8 -3°; O6-C7-C9-C10 163°; C7-C9-C10-O11 -165°; hydrogen bond O12-H···O8 1.78 Å | 3.8 |
| 5 | C2-C3-C4-N5 -127°; C4-N5-O6-C7 178°; N5-O6-C7-O8 -1°; O6-C7-C9-C10 178°; C7-C9-C10-O11 -97° | 5.5 |

## N#CC/C=N\OC(=O)CC(=O)O

| conformer | shape | energy above the lowest (kJ/mol) |
| --- | --- | --- |
| 1 | C2-C3-C4-N5 -179°; C4-N5-O6-C7 172°; N5-O6-C7-O8 177°; O6-C7-C9-C10 -67°; C7-C9-C10-O11 -12° | 0.0 |
| 2 | C2-C3-C4-N5 179°; C4-N5-O6-C7 -178°; N5-O6-C7-O8 179°; O6-C7-C9-C10 64°; C7-C9-C10-O11 -158° | 2.8 |
| 3 | C2-C3-C4-N5 75°; C4-N5-O6-C7 137°; N5-O6-C7-O8 -3°; O6-C7-C9-C10 70°; C7-C9-C10-O11 -4° | 4.9 |
| 4 | C2-C3-C4-N5 -76°; C4-N5-O6-C7 -137°; N5-O6-C7-O8 2°; O6-C7-C9-C10 -64°; C7-C9-C10-O11 -6° | 5.1 |

## N#CC/C=N/OC(=O)CC(N)=O

| conformer | shape | energy above the lowest (kJ/mol) |
| --- | --- | --- |
| 1 | C2-C3-C4-N5 -126°; C4-N5-O6-C7 179°; N5-O6-C7-O8 -3°; O6-C7-C9-C10 144°; C7-C9-C10-N11 33°; hydrogen bond N11-H···O8 2.02 Å | 0.0 |
| 2 | C2-C3-C4-N5 127°; C4-N5-O6-C7 177°; N5-O6-C7-O8 -3°; O6-C7-C9-C10 144°; C7-C9-C10-N11 31°; hydrogen bond N11-H···O8 2.02 Å | 0.3 |
| 3 | C2-C3-C4-N5 -127°; C4-N5-O6-C7 -179°; N5-O6-C7-O8 2°; O6-C7-C9-C10 -148°; C7-C9-C10-N11 -29°; hydrogen bond N11-H···O8 2.01 Å | 0.4 |
| 4 | C2-C3-C4-N5 1°; C4-N5-O6-C7 -174°; N5-O6-C7-O8 -177°; O6-C7-C9-C10 64°; C7-C9-C10-N11 -150° | 2.4 |

## N#CC/C=N\OC(=O)CC(N)=O

| conformer | shape | energy above the lowest (kJ/mol) |
| --- | --- | --- |
| 1 | C2-C3-C4-N5 180°; C4-N5-O6-C7 -176°; N5-O6-C7-O8 4°; O6-C7-C9-C10 -138°; C7-C9-C10-N11 -35°; hydrogen bond N11-H···O8 2.05 Å | 0.0 |
| 2 | C2-C3-C4-N5 -180°; C4-N5-O6-C7 -179°; N5-O6-C7-O8 -179°; O6-C7-C9-C10 178°; C7-C9-C10-N11 10°; hydrogen bond N11-H···O8 1.97 Å | 1.1 |
| 3 | C2-C3-C4-N5 68°; C4-N5-O6-C7 168°; N5-O6-C7-O8 -3°; O6-C7-C9-C10 25°; C7-C9-C10-N11 -106° | 7.0 |
| 4 | C2-C3-C4-N5 51°; C4-N5-O6-C7 -127°; N5-O6-C7-O8 7°; O6-C7-C9-C10 -152°; C7-C9-C10-N11 71°; hydrogen bond N11-H···N1 2.20 Å | 7.9 |